## Calculated geometry (isolated molecules, Å, at the energy minimum)

41
C13H20O6S2
C 1.525 0.179 -0.370
C -1.350 -3.746 0.722
C -0.715 -1.703 1.533
H 1.681 0.058 2.067
C 0.583 -1.962 0.743
H -0.236 2.555 -1.010
S 0.457 -3.750 0.378
H 1.477 1.785 2.317
C -0.353 0.671 2.496
H 0.357 -0.700 4.031
H -0.873 1.632 2.484
O 0.468 1.133 -2.350
H -1.519 -4.290 1.653
H 2.261 1.804 -1.570
H 2.273 0.214 -2.377
H -0.590 -2.157 2.524
C 1.015 0.902 1.871
H 0.358 0.990 4.518
C -1.428 2.233 -4.326
S 0.551 3.806 -2.993
H -0.240 -0.922 -0.960
H 1.187 -2.731 -1.554
C 1.722 0.866 -1.709
C -0.192 0.240 3.949
H -1.896 -4.203 -0.096
O -2.410 2.580 -4.923
H 2.523 -0.075 0.012
C -1.046 2.918 -3.037
H -1.872 3.489 -2.639
H -1.162 0.104 4.425
C -1.216 -0.278 1.670
O 1.537 -1.833 -1.504
H 0.025 1.051 -4.089
C 0.752 -1.138 -0.552
O 0.901 1.126 0.474
C -0.073 2.374 -2.063
H -2.201 -0.346 2.134
O -1.734 -2.410 0.833
H -1.364 0.140 0.675
O -0.639 1.254 -4.770
H 1.460 -1.855 1.381

Structure: C[C@H]1CO[C@H](CO[C@H]2S[C@H]2C(=O)O)[C@@H](O)[C@@H]2SCO[C@@H]2C1

41
C13H20O6S2
C 0.766 0.334 1.430
H -0.223 -2.737 2.822
H -1.672 0.396 1.485
C -0.173 -2.069 1.961
O 1.722 4.493 -2.891
C 0.638 4.111 -2.550
H -1.856 0.553 -1.839
H 1.757 0.117 1.029
H -0.863 -0.447 -2.936
C 0.689 -2.688 0.852
S 0.943 1.807 2.492
H 0.894 -0.566 -1.174
C -0.691 2.144 -3.499
H 1.258 -0.924 3.069
C -0.090 -2.701 -0.461
H 1.772 -4.112 2.073
C -0.837 0.273 -2.114
H -0.669 3.795 -1.233
O -0.102 1.431 -2.497
H -0.953 1.716 4.030
C -0.149 -0.350 -0.912
O -0.869 -1.541 -0.670
H -1.193 -1.924 1.604
H 0.194 1.578 -0.157
C -0.338 3.576 -3.572
C 0.367 -0.742 2.454
H 1.720 -4.536 0.362
S -2.068 3.281 -3.082
C 1.146 -4.103 1.182
H 0.285 -4.746 1.369
H -0.856 1.603 -4.426
H -0.811 -3.520 -0.440
C -0.122 1.060 3.789
H 1.585 -2.075 0.714
O -1.510 0.878 0.668
H -0.185 4.005 -4.552
H 0.485 0.865 4.675
C -0.177 0.641 0.264
O 0.243 4.125 -1.276
H 0.587 -2.865 -1.307
O -0.639 -0.139 3.266

Structure: C[C@H]1CO[C@@H](CO[C@H]2S[C@H]2C(=O)O)[C@@H](O)[C@H]2SCO[C@H]2C1

41
C13H20O6S2
H -1.049 3.490 -0.116
H 4.538 -0.350 3.113
H 1.212 1.637 2.354
C -1.347 -1.582 -0.569
S 4.962 0.685 1.021
O 3.939 -3.050 1.984
C 4.319 -1.014 0.863
H 0.508 -1.525 -1.650
H -1.236 -3.323 -1.849
O 0.441 0.116 -0.501
C -0.932 1.745 0.673
H -1.930 -1.021 -2.561
O -0.359 2.818 -0.045
H -1.152 2.059 1.702
H 2.971 0.213 -0.385
H -4.376 2.925 -2.257
O 2.310 0.107 1.578
C -2.138 0.758 -1.406
H -2.603 3.192 -2.306
C 1.403 1.192 1.378
H 0.689 -1.853 0.082
C 0.124 0.651 0.772
H -1.684 -1.381 0.452
C 0.136 -1.263 -0.658
O 4.342 -1.287 3.274
S -3.387 2.728 -0.057
H -1.223 1.169 -1.834
C 4.185 -1.881 2.092
H 4.667 -1.572 0.005
C 3.286 0.011 0.631
C -2.259 1.294 0.044
H -2.596 -3.345 -0.727
C -1.547 -3.070 -0.834
C -3.413 2.594 -1.881
H -0.965 -3.676 -0.141
C -2.195 -0.758 -1.534
H -0.253 -0.136 1.432
O -3.252 1.241 -2.156
H -2.735 0.557 0.691
H -3.242 -1.040 -1.398
H 1.842 1.944 0.724

Structure: C[C@H]1CO[C@@H](CO[C@H]2S[C@H]2C(=O)O)[C@@H](O)[C@H]2SCO[C@@H]2C1

26
C10H12O3S
H -0.585 -1.779 0.825
C 1.129 0.445 -1.830
H -1.087 2.463 1.545
C 0.016 -0.328 -2.180
S 1.587 -0.415 2.062
H -2.383 -0.739 -3.322
C -0.610 -1.132 -1.228
O 1.064 -1.581 2.714
C -1.475 1.689 2.194
H -1.463 -1.740 -1.484
C -0.121 -1.155 0.075
O -0.375 -0.233 -3.471
H -1.284 -2.081 -3.731
H -1.626 -0.813 -4.928
H -2.548 1.579 2.254
C -0.659 0.902 2.892
C 0.826 1.011 2.827
H 1.156 1.884 2.264
O 2.999 -0.163 2.030
C -1.484 -1.018 -3.872
C 1.615 0.412 -0.538
H 1.288 1.029 3.816
H -1.057 0.122 3.529
C 0.983 -0.389 0.415
H 2.492 0.982 -0.263
H 1.600 1.048 -2.593

Structure: C=CCS(=O)(=O)c1ccc(OC)cc1

21
C6H12FOP
C 0.334 1.192 -1.138
H 0.962 -3.427 -0.487
H 0.288 1.168 1.851
C 1.073 -2.435 -0.053
C -2.004 0.268 0.268
H -2.423 -0.140 -0.653
H -1.007 2.321 2.249
H 0.458 2.883 1.443
H -2.839 0.529 0.918
C 0.713 -1.357 -1.041
H -0.345 -1.410 -1.296
H -1.403 -0.494 0.763
H -0.077 0.945 -2.118
C -0.246 2.055 1.515
P -1.084 1.817 -0.097
F 0.207 -2.359 1.034
O 1.950 0.189 0.281
H 1.015 2.036 -1.242
H 2.083 -2.297 0.323
C 1.079 0.034 -0.549
H 1.269 -1.517 -1.970

Structure: CP(C)CC(=O)CCF

25
C8H16O
H -1.666 0.884 2.966
C 0.149 -1.396 -0.744
H 0.816 1.803 -0.062
H 0.009 1.256 -3.323
H 0.685 -2.298 -0.444
C 0.354 0.957 -0.568
H -1.855 -0.162 0.705
C -0.936 -0.280 1.291
H 1.632 0.751 -3.809
C 0.230 -0.285 0.310
C 1.054 1.223 -3.017
H 0.091 0.811 2.847
H -1.152 -2.448 1.383
H 1.416 2.242 -2.884
C -0.830 0.886 2.266
H -1.843 -1.591 2.760
H -0.826 1.845 1.750
C 1.186 0.447 -1.730
H 1.158 -0.401 0.881
H 2.241 0.407 -1.428
H -0.892 -1.666 -0.944
H -0.094 -1.763 2.619
H -0.633 1.262 -0.931
C -1.014 -1.599 2.053
O 0.718 -0.886 -1.948

Structure: CC(C)[C@H]1CO[C@@H](C)C1